# Isomers (computed, isolated molecules, 298.15 K)

## C9H14N2O4 (±0.2 kcal/mol)

isomer: relative enthalpy (kcal/mol)
CC(=O)N[C@H](C)[C@H]1C[C@@H]1C(=O)NC(=O)O: 0.0
CC(=O)N[C@H](C)[C@@H]1C[C@H]1C(=O)NC(=O)O: 2.5
CC(=O)N[C@H](C)[C@@H]1C[C@@H]1C(=O)NC(=O)O: 4.9
CC(=O)N[C@H](C)[C@H]1C[C@H]1C(=O)NC(=O)O: 8.4

## C10H21NO2 (±0.6 kcal/mol)

CCO[C@](C)(O)C[C@H]1CCCCN1: 0.0
CCO[C@H]1CCCC[C@]1(N)OCC: 3.6
CC(C)[C@H]1CN[C@H](CO)O[C@H](C)C1: 5.6
CC(C)(C)C[C@H]1CCN[C@H](O)CO1: 5.7
CO[C@]1(C(C)(C)CCO)CCCN1: 11.2
CC(C)[C@H]1C[C@H]1N(C)[C@H](O)[C@@H](C)O: 22.9
COC1(CCO)CCCNCCC1: 25.0
CO[C@H]1CC[C@@H](NO)[C@@H]1C(C)(C)C: 39.7

## C9H17NO (±0.5 kcal/mol)

CC(=O)N/C=C\CC(C)(C)C: 0.0
CC(=O)NC/C=C/C(C)(C)C: 3.8
C=CO[C@H](N)/C=C/C(C)(C)C: 34.1
C=CO[C@H](/C=C/CN)C(C)C: 41.2
CN(C)[C@H](O)/C=C/C1CCC1: 48.8
COCN(C)/C=C/C1CCC1: 55.3